Tautomers, computed (isolated molecules, 298.15 K, ±0.4 to 0.8 kcal/mol):

{"tautomer_a": "O=C(NCC1CC1)OCc1ccccc1", "tautomer_b": "OC(=NCC1CC1)OCc1ccccc1", "delta_h_a_to_b_kcal_per_mol": 19.2, "delta_g_a_to_b_kcal_per_mol": 19.4}
{"tautomer_a": "CCc1csc(C)n1", "tautomer_b": "C=C1NC(CC)=CS1", "delta_h_a_to_b_kcal_per_mol": 22.6, "delta_g_a_to_b_kcal_per_mol": 22.8}
{"tautomer_a": "CC(=O)C(C)(C)CC1CC1", "tautomer_b": "C=C(O)C(C)(C)CC1CC1", "delta_h_a_to_b_kcal_per_mol": 11.2, "delta_g_a_to_b_kcal_per_mol": 11.7}
{"tautomer_a": "O=C(NC(Cl)c1ccccc1)c1ccccc1", "tautomer_b": "OC(=NC(Cl)c1ccccc1)c1ccccc1", "delta_h_a_to_b_kcal_per_mol": 10.6, "delta_g_a_to_b_kcal_per_mol": 11.0}
{"tautomer_a": "CC(=O)Nc1cnc(C(=O)O)nc1", "tautomer_b": "CC(=O)N=C1C=NC(=C(O)O)N=C1", "delta_h_a_to_b_kcal_per_mol": 30.2, "delta_g_a_to_b_kcal_per_mol": 30.8}
{"tautomer_a": "CC(=O)Nc1cnc(C(=O)O)nc1", "tautomer_b": "CC(O)=Nc1cnc(C(=O)O)nc1", "delta_h_a_to_b_kcal_per_mol": 9.2, "delta_g_a_to_b_kcal_per_mol": 9.7}
{"tautomer_a": "CC(=O)Nc1cnc(C(=O)O)nc1", "tautomer_b": "C=C(O)N=C1C=NC(=C(O)O)N=C1", "delta_h_a_to_b_kcal_per_mol": 46.8, "delta_g_a_to_b_kcal_per_mol": 48.1}
{"tautomer_a": "CC(=O)Nc1cnc(C(=O)O)nc1", "tautomer_b": "C=C(O)Nc1cnc(C(=O)O)nc1", "delta_h_a_to_b_kcal_per_mol": 24.0, "delta_g_a_to_b_kcal_per_mol": 24.6}
{"tautomer_a": "CC(=O)NC1CCN(C(F)(F)F)C(=O)C1", "tautomer_b": "CC(O)=NC1C=C(O)N(C(F)(F)F)CC1", "delta_h_a_to_b_kcal_per_mol": 32.2, "delta_g_a_to_b_kcal_per_mol": 32.3}
{"tautomer_a": "CC(=O)NC1CCN(C(F)(F)F)C(=O)C1", "tautomer_b": "CC(=O)NC1C=C(O)N(C(F)(F)F)CC1", "delta_h_a_to_b_kcal_per_mol": 18.3, "delta_g_a_to_b_kcal_per_mol": 18.1}
{"tautomer_a": "CC(=O)NC1CCN(C(F)(F)F)C(=O)C1", "tautomer_b": "CC(O)=NC1CCN(C(F)(F)F)C(=O)C1", "delta_h_a_to_b_kcal_per_mol": 12.3, "delta_g_a_to_b_kcal_per_mol": 12.4}
{"tautomer_a": "CC(=O)NC1CCN(C(F)(F)F)C(=O)C1", "tautomer_b": "C=C(O)NC1C=C(O)N(C(F)(F)F)CC1", "delta_h_a_to_b_kcal_per_mol": 44.1, "delta_g_a_to_b_kcal_per_mol": 44.8}
{"tautomer_a": "C=CC(NC=Cc1ccc([N+](=O)[O-])cc1)C(N)=O", "tautomer_b": "C=CC(N=CCc1ccc([N+](=O)[O-])cc1)C(N)=O", "delta_h_a_to_b_kcal_per_mol": 0.2, "delta_g_a_to_b_kcal_per_mol": 0.4}
{"tautomer_a": "C=CC(NC=Cc1ccc([N+](=O)[O-])cc1)C(N)=O", "tautomer_b": "C=CC(N=CCc1ccc([N+](=O)[O-])cc1)=C(N)O", "delta_h_a_to_b_kcal_per_mol": 16.3, "delta_g_a_to_b_kcal_per_mol": 17.0}
{"tautomer_a": "C=CC(NC=Cc1ccc([N+](=O)[O-])cc1)C(N)=O", "tautomer_b": "C=CC(N=CCc1ccc([N+](=O)[O-])cc1)C(=N)O", "delta_h_a_to_b_kcal_per_mol": 13.0, "delta_g_a_to_b_kcal_per_mol": 13.3}
{"tautomer_a": "C=CC(NC=Cc1ccc([N+](=O)[O-])cc1)C(N)=O", "tautomer_b": "C=CC(NC=Cc1ccc([N+](=O)[O-])cc1)C(=N)O", "delta_h_a_to_b_kcal_per_mol": 12.5, "delta_g_a_to_b_kcal_per_mol": 13.2}
{"tautomer_a": "CCCCCCCC=O", "tautomer_b": "CCCCCCC=CO", "delta_h_a_to_b_kcal_per_mol": 8.5, "delta_g_a_to_b_kcal_per_mol": 8.7}
{"tautomer_a": "COC(=O)c1nc(N)n(C(=O)OC)n1", "tautomer_b": "COC(=O)c1nc(=N)n(C(=O)OC)[nH]1", "delta_h_a_to_b_kcal_per_mol": 24.9, "delta_g_a_to_b_kcal_per_mol": 25.0}
{"tautomer_a": "COC(=O)c1nc(N)n(C(=O)OC)n1", "tautomer_b": "COC(=O)c1nn(C(=O)OC)c(=N)[nH]1", "delta_h_a_to_b_kcal_per_mol": 9.9, "delta_g_a_to_b_kcal_per_mol": 9.8}
{"tautomer_a": "O=C(CC1CCC1)c1ccc(Cl)cc1", "tautomer_b": "OC(=CC1CCC1)c1ccc(Cl)cc1", "delta_h_a_to_b_kcal_per_mol": 11.0, "delta_g_a_to_b_kcal_per_mol": 10.9}
{"tautomer_a": "CC(=O)c1cccc(NCc2ccccc2)c1", "tautomer_b": "C=C(O)c1cccc(NCc2ccccc2)c1", "delta_h_a_to_b_kcal_per_mol": 13.0, "delta_g_a_to_b_kcal_per_mol": 13.3}